Calculated geometry of C=CC[C@@H](O)C1CCC1, C8H14O (isolated molecules, Å, at the energy minimum)

23
C=CC[C@@H](O)C1CCC1
C 3.5179 1.0633 -0.7902
C 2.4645 0.3332 -1.1590
C 1.0437 0.6928 -0.8629
C 0.4646 -0.2083 0.2276
O 1.1651 -0.0387 1.4506
C -0.9848 0.0937 0.5001
C -1.7616 -0.8502 1.4430
C -2.9797 -0.7170 0.5020
C -2.0154 -0.2327 -0.6039
H 4.5284 0.7416 -0.9969
H 3.3888 2.0127 -0.2862
H 2.6294 -0.6132 -1.6641
H 0.9788 1.7286 -0.5237
H 0.4314 0.5879 -1.7616
H 0.5437 -1.2548 -0.1008
H 2.1064 -0.0505 1.2526
H -1.0799 1.1300 0.8311
H -1.8762 -0.5481 2.4802
H -1.3384 -1.8546 1.4099
H -3.6443 0.0832 0.8231
H -3.5692 -1.6084 0.3022
H -1.6700 -1.0658 -1.2189
H -2.3431 0.5753 -1.2543

Rotational constants (GHz): 4.210, 0.807, 0.716